# Calculated proton affinities (gas phase, 298.15 K, ±0.03 eV)

## CC(=O)OC1CCCC1Cc1ccccc1

{"ion_formed": "CC(=[OH+])OC1CCCC1Cc1ccccc1", "atom": "O", "proton_affinity_ev": 9.012}
{"ion_formed": "CC(=O)[OH+]C1CCCC1Cc1ccccc1", "atom": "O", "proton_affinity_ev": 8.503}

## N#CC12NCCC1Cc1nnccc12

{"ion_formed": "N#CC12NCCC1Cc1n[nH+]ccc12", "atom": "N", "proton_affinity_ev": 9.654}
{"ion_formed": "N#CC12NCCC1Cc1[nH+]nccc12", "atom": "N", "proton_affinity_ev": 9.604}
{"ion_formed": "N#CC12[NH2+]CCC1Cc1nnccc12", "atom": "N", "proton_affinity_ev": 9.079}
{"ion_formed": "[NH+]#CC12NCCC1Cc1nnccc12", "atom": "N", "proton_affinity_ev": 8.277}

## CN(C)c1ccc2ccc(S(C)(=O)=O)cc2n1

{"ion_formed": "CN(C)c1ccc2ccc(S(C)(=O)=O)cc2[nH+]1", "atom": "N", "proton_affinity_ev": 10.059}
{"ion_formed": "C[NH+](C)c1ccc2ccc(S(C)(=O)=O)cc2n1", "atom": "N", "proton_affinity_ev": 9.489}
{"ion_formed": "CN(C)c1ccc2ccc(S(C)(=O)=[OH+])cc2n1", "atom": "O", "proton_affinity_ev": 8.915}

## CC(=O)Nc1cc(CN)nc(-c2ccccc2)c1

{"ion_formed": "CC(=O)Nc1cc(CN)[nH+]c(-c2ccccc2)c1", "atom": "N", "proton_affinity_ev": 10.564}
{"ion_formed": "CC(=O)Nc1cc(C[NH3+])nc(-c2ccccc2)c1", "atom": "N", "proton_affinity_ev": 10.126}
{"ion_formed": "CC(=[OH+])Nc1cc(CN)nc(-c2ccccc2)c1", "atom": "O", "proton_affinity_ev": 9.247}

## CCC(Br)C(=O)O

{"ion_formed": "CCC(Br)C(O)=[OH+]", "atom": "O", "proton_affinity_ev": 8.286}

## C=C(C)C=COP(=O)(O)O

{"ion_formed": "C=C(C)C=COP(O)(O)=[OH+]", "atom": "O", "proton_affinity_ev": 8.832}
{"ion_formed": "C=C(C)C=C[OH+]P(=O)(O)O", "atom": "O", "proton_affinity_ev": 7.621}
{"ion_formed": "C=C(C)C=COP(=O)(O)[OH2+]", "atom": "O", "proton_affinity_ev": 7.369}

## CC(=O)Nc1ccc(C#N)cc1

{"ion_formed": "CC(=[OH+])Nc1ccc(C#N)cc1", "atom": "O", "proton_affinity_ev": 8.888}
{"ion_formed": "CC(=O)Nc1ccc(C#[NH+])cc1", "atom": "N", "proton_affinity_ev": 8.677}